## Calculated electron affinities of radicals (gas phase, 298.15 K, from a machine-learned potential, ±0.5 kcal/mol)

radical: anion; electron affinity (kcal/mol)
- CSN1CC[C](C#N)CC1: CSN1CC[C-](C#N)CC1; 34.7
- CSN1CC[C](C(=O)O)CC1: CSN1CC[C-](C(=O)O)CC1; 41.8
- CSN1CCC(C([O])=O)CC1: CSN1CCC(C(=O)[O-])CC1; 81.5
- CSN1CC[C](C(C)=O)CC1: CSN1CC[C-](C(C)=O)CC1; 39.7
- [CH2]C(=O)C1CCN(SC)CC1: [CH2-]C(=O)C1CCN(SC)CC1; 47.3
- CSN1CC[C](C=O)CC1: CSN1CC[C-](C=O)CC1; 42.3
- CSN1CCC(C[NH])CC1: CSN1CCC(C[NH-])CC1; 20.8